Tautomers (computed, isolated molecules, 298.15 K, ±0.014 eV)

tautomer A,tautomer B,ΔH (A to B) (eV),ΔG (A to B) (eV),B at equilibrium (%)
C=CCC(=O)C=O,C=CC=C(O)C=O,-0.241,-0.187,>99
CC=CC(=O)C=O,C=CC=C(O)C=O,-0.035,0.014,37
CC=CC(=S)C=O,C=CC=C(S)C=O,-0.186,-0.154,>99
C=CCC(=S)C=O,C=CC=C(S)C=O,-0.461,-0.434,>99
C=CC=CC(=O)C(=N)O,C=CC=CC(=O)C(N)=O,-0.467,-0.493,>99
C=CC=CC(O)=C1CO1,C=CC=CC(=O)C1CO1,-0.816,-0.806,>99